Bonds broken and formed, calculated (isolated molecules, 298.15 K, bond dissociation enthalpies in kJ/mol, ±2 kJ/mol)

CCC(C)(C)[Si](C)(C)C + hydrogen chloride (Cl) → chloromethane (CCl) + CCC(C)[Si](C)(C)C; broken C-C in CCC(C)(C)[Si](C)(C)C 342.8, Cl-H in hydrogen chloride (Cl) 431.1; formed C-Cl in chloromethane (CCl) 349.7, C-H in CCC(C)[Si](C)(C)C 391.6; ΔH 773.9 - 741.3 = 32.6 kJ/mol

NC(=O)c1cccc(C(=O)CC2CC2)c1 + hydrogen bromide (Br) → NC(=O)c1cccc(Br)c1 + O=CCC1CC1; broken C-C in NC(=O)c1cccc(C(=O)CC2CC2)c1 411.0, Br-H in hydrogen bromide (Br) 364.7; formed C-Br in NC(=O)c1cccc(Br)c1 342.5, C-H in O=CCC1CC1 372.2; ΔH 775.7 - 714.7 = 61.0 kJ/mol

COCNS(=O)(=O)CC(=O)OC + hydrogen chloride (Cl) → COCNS(=O)(=O)CCl + methyl formate (COC=O); broken C-C in COCNS(=O)(=O)CC(=O)OC 389.8, Cl-H in hydrogen chloride (Cl) 431.1; formed C-Cl in COCNS(=O)(=O)CCl 347.6, C-H in methyl formate (COC=O) 415.9; ΔH 820.9 - 763.5 = 57.4 kJ/mol

NC(N)C(=O)NCO + chloromethane (CCl) → CNC(=O)C(N)N + OCCl; broken N-C in NC(N)C(=O)NCO 423.5, C-Cl in chloromethane (CCl) 349.7; formed N-C in CNC(=O)C(N)N 411.2, C-Cl in OCCl 348.1; ΔH 773.2 - 759.3 = 13.9 kJ/mol